Calculated positions (Å) and forces (meV/Å, ±9), one bond to hydrogen stretched or pressed. Atoms in the order of the SMILES, hydrogens last

| molecule | bond | relaxed length (Å) | length (Å) | force on H, away from its neighbour (meV/Å) | energy above the relaxed shape (meV) |
| --- | --- | --- | --- | --- | --- |
| O=CCCC[N+](=O)[O-] | C3–H11 | 1.094 | 1.421 | -4404 | 978 |
| C[S@](=O)/C=C/C=C\C=C\c1ccc([N+](=O)[O-])cc1 | C7–H25 | 1.084 | 1.407 | -4662 | 1018 |
| NC[C@H]1CCC[C@H]1O[N+](=O)[O-] | C2–H15 | 1.089 | 0.960 | 6269 | 356 |

O=CCCC[N+](=O)[O-]:

{"atoms": ["O", "C", "C", "C", "C", "N", "O", "O", "H", "H", "H", "H", "H", "H", "H"],
 "positions": [[-0.816, -2.265, 0.233], [-0.885, -1.625, -0.789], [0.04, -0.492, -1.136], [0.989, -0.114, -0.009], [0.285, 0.484, 1.201], [-0.416, 1.734, 0.787], [0.263, 2.74, 0.652], [-1.616, 1.659, 0.559], [-1.651, -1.864, -1.547], [0.604, -0.803, -2.019], [-0.754, 0.608, -1.56], [1.515, -1.002, 0.339], [1.732, 0.596, -0.371], [-0.472, -0.18, 1.6], [1.001, 0.778, 1.963]],
 "forces": [[71.0, 44.0, 37.0], [-273.0, 239.0, -183.0], [-1908.0, 2702.0, -949.0], [-172.0, 285.0, -112.0], [10.0, 1.0, 44.0], [-31.0, -13.0, 28.0], [19.0, 0.0, -22.0], [8.0, 19.0, 33.0], [60.0, -11.0, 7.0], [-159.0, 249.0, -107.0], [2426.0, -3447.0, 1278.0], [-37.0, -49.0, -35.0], [-7.0, -20.0, 0.0], [5.0, 7.0, -8.0], [-13.0, -6.0, -15.0]]}

C[S@](=O)/C=C/C=C\C=C\c1ccc([N+](=O)[O-])cc1:

{"atoms": ["C", "S", "O", "C", "C", "C", "C", "C", "C", "C", "C", "C", "C", "N", "O", "O", "C", "C", "H", "H", "H", "H", "H", "H", "H", "H", "H", "H", "H", "H", "H"],
 "positions": [[-5.257, -0.878, -2.855], [-4.955, 0.159, -1.416], [-3.853, 1.081, -1.779], [-4.252, -1.119, -0.409], [-2.981, -0.999, -0.006], [-2.322, -1.951, 0.861], [-1.029, -1.88, 1.25], [-0.086, -0.854, 0.87], [1.19, -0.857, 1.302], [2.22, 0.122, 0.969], [3.485, -0.011, 1.555], [4.509, 0.882, 1.274], [4.253, 1.92, 0.395], [5.327, 2.867, 0.084], [6.416, 2.68, 0.606], [5.069, 3.786, -0.681], [3.012, 2.089, -0.207], [2.003, 1.188, 0.083], [-5.685, -0.236, -3.621], [-4.305, -1.289, -3.185], [-5.958, -1.668, -2.591], [-4.917, -1.92, -0.103], [-2.442, -0.133, -0.369], [-2.918, -2.783, 1.216], [-0.538, -2.891, 2.097], [-0.429, -0.065, 0.214], [1.504, -1.658, 1.964], [3.666, -0.829, 2.239], [5.485, 0.784, 1.72], [2.859, 2.91, -0.888], [1.041, 1.316, -0.391]],
 "forces": [[-19.0, -21.0, -3.0], [51.0, 24.0, -13.0], [-28.0, -24.0, 12.0], [-35.0, -34.0, 19.0], [62.0, 39.0, -5.0], [70.0, -320.0, 233.0], [1341.0, -2815.0, 2360.0], [191.0, -296.0, 263.0], [48.0, 21.0, -1.0], [36.0, 41.0, -15.0], [-18.0, 7.0, -19.0], [-39.0, -15.0, -5.0], [-32.0, -7.0, -9.0], [4.0, 18.0, -15.0], [9.0, 1.0, 11.0], [0.0, -4.0, 3.0], [20.0, -24.0, 16.0], [13.0, -5.0, 13.0], [-7.0, 3.0, 8.0], [8.0, 2.0, -2.0], [11.0, 13.0, 0.0], [14.0, 16.0, -8.0], [6.0, 19.0, -11.0], [-8.0, 23.0, -16.0], [-1603.0, 3360.0, -2807.0], [-67.0, -34.0, -1.0], [-38.0, -1.0, -11.0], [1.0, -4.0, 4.0], [20.0, 3.0, 6.0], [-5.0, 13.0, -5.0], [-6.0, 3.0, -3.0]]}

NC[C@H]1CCC[C@H]1O[N+](=O)[O-]:

{"atoms": ["N", "C", "C", "C", "C", "C", "C", "O", "N", "O", "O", "H", "H", "H", "H", "H", "H", "H", "H", "H", "H", "H", "H"],
 "positions": [[-2.429, 1.236, 0.573], [-1.076, 1.653, 0.208], [-0.388, 0.561, -0.589], [1.04, 0.893, -1.035], [1.73, -0.473, -1.261], [0.74, -1.538, -0.748], [-0.238, -0.776, 0.129], [0.38, -0.439, 1.4], [0.396, -1.482, 2.325], [-0.126, -2.525, 2.013], [0.947, -1.188, 3.348], [-2.827, 1.88, 1.244], [-3.035, 1.254, -0.236], [-1.044, 2.581, -0.373], [-0.583, 1.806, 1.017], [-0.995, 0.339, -1.475], [1.545, 1.446, -0.242], [1.049, 1.52, -1.925], [2.668, -0.522, -0.712], [1.967, -0.637, -2.311], [0.175, -1.976, -1.572], [1.217, -2.358, -0.215], [-1.18, -1.276, 0.325]],
 "forces": [[-71.0, 2.0, -52.0], [-3045.0, -951.0, -5028.0], [-49.0, -49.0, -115.0], [0.0, -9.0, 6.0], [23.0, 17.0, -20.0], [2.0, -28.0, 15.0], [-22.0, 31.0, -7.0], [-16.0, 26.0, -12.0], [-41.0, -66.0, -55.0], [24.0, 51.0, 18.0], [22.0, 9.0, 52.0], [4.0, -13.0, -8.0], [-14.0, -6.0, 10.0], [-43.0, 2.0, -99.0], [3209.0, 980.0, 5295.0], [15.0, -15.0, -2.0], [6.0, 2.0, -1.0], [1.0, 2.0, 0.0], [-6.0, 0.0, 1.0], [-9.0, 3.0, 15.0], [-3.0, 4.0, -8.0], [-2.0, 7.0, -2.0], [12.0, 4.0, -1.0]]}